Effects of one substituent, computed (isolated molecules, 298.15 K, machine-learned potential, ±0.02 eV)

Bond dissociation enthalpy:

| substituent | molecule | product | bond dissociation enthalpy (eV) |
| --- | --- | --- | --- |
| isopropyl | COC(=O)c1cncc(C(C)C)c1 | COC(=O)c1[c]c(C(C)C)cnc1 + [H] | 4.890 |
| methyl | COC(=O)c1cncc(C)c1 | COC(=O)c1[c]c(C)cnc1 + [H] | 4.908 |
| phenyl | COC(=O)c1cncc(-c2ccccc2)c1 | COC(=O)c1[c]c(-c2ccccc2)cnc1 + [H] | 4.917 |
| methoxy | COC(=O)c1cncc(OC)c1 | COC(=O)c1[c]c(OC)cnc1 + [H] | 4.938 |
| formyl | COC(=O)c1cncc(C=O)c1 | COC(=O)c1[c]c(C=O)cnc1 + [H] | 4.951 |
| methoxycarbonyl | COC(=O)c1cncc(C(=O)OC)c1 | COC(=O)c1[c]c(C(=O)OC)cnc1 + [H] | 4.964 |
| trifluoromethyl | COC(=O)c1cncc(C(F)(F)F)c1 | COC(=O)c1[c]c(C(F)(F)F)cnc1 + [H] | 4.976 |
| fluoro | COC(=O)c1cncc(F)c1 | COC(=O)c1[c]c(F)cnc1 + [H] | 5.035 |

Proton affinity:

| substituent | molecule | product | proton affinity (eV) |
| --- | --- | --- | --- |
| ethynyl | C#CN1CCOC(O)C1 | C#C[NH+]1CCOC(O)C1 | 9.130 |
| chloro | OC1CN(Cl)CCO1 | OC1C[NH+](Cl)CCO1 | 9.171 |
| vinyl | C=CN1CCOC(O)C1 | C=C[NH+]1CCOC(O)C1 | 9.631 |
| H | OC1CNCCO1 | OC1C[NH2+]CCO1 | 9.690 |
| hydroxymethyl | OCN1CCOC(O)C1 | OC[NH+]1CCOC(O)C1 | 9.769 |
| tert-butyl | CC(C)(C)N1CCOC(O)C1 | CC(C)(C)[NH+]1CCOC(O)C1 | 9.958 |
| ethyl | CCN1CCOC(O)C1 | CC[NH+]1CCOC(O)C1 | 9.987 |
| isopropyl | CC(C)N1CCOC(O)C1 | CC(C)[NH+]1CCOC(O)C1 | 10.080 |

| substituent | molecule | product | proton affinity (eV) |
| --- | --- | --- | --- |
| trifluoromethyl | FC(F)(F)c1cc(S)no1 | FC(F)(F)c1cc(S)[nH+]o1 | 8.454 |
| methoxycarbonyl | COC(=O)c1cc(S)no1 | COC(=O)c1cc(S)[nH+]o1 | 8.788 |
| ethynyl | C#Cc1cc(S)no1 | C#Cc1cc(S)[nH+]o1 | 8.860 |
| vinyl | C=Cc1cc(S)no1 | C=Cc1cc(S)[nH+]o1 | 9.046 |
| methyl | Cc1cc(S)no1 | Cc1cc(S)[nH+]o1 | 9.067 |
| acetamido | CC(=O)Nc1cc(S)no1 | CC(=O)Nc1cc(S)[nH+]o1 | 9.178 |
| phenyl | Sc1cc(-c2ccccc2)on1 | Sc1cc(-c2ccccc2)o[nH+]1 | 9.184 |
| dimethylamino | CN(C)c1cc(S)no1 | CN(C)c1cc(S)[nH+]o1 | 9.591 |